## Electron affinities of radicals, calculated (gas phase, 298.15 K, from a machine-learned potential, ±0.02 eV)

radical: anion, electron affinity (eV)
- [NH]CCC#CCN: [NH-]CCC#CCN, 0.974
- [NH]CC#CCCN: [NH-]CC#CCCN, 1.120
- CCCCc1cccc([NH])c1: CCCCc1cccc([NH-])c1, 1.644
- [CH2]C(=O)CC(=O)OCSC: [CH2-]C(=O)CC(=O)OCSC, 2.317
- [O]Cc1cc(F)c(-c2ccccc2)o1: [O-]Cc1cc(F)c(-c2ccccc2)o1, 2.484
- CSCOC(=O)[CH]C(C)=O: CSCOC(=O)[CH-]C(C)=O, 2.930
- [O]c1cnc(Cl)nc1: [O-]c1cnc(Cl)nc1, 3.150
- O=C(O)C1=Cc2cccc(C3CC3)c2[N]1: O=C(O)c1cc2cccc(C3CC3)c2[n-]1, 3.273
- [O]C(=O)c1cc2cccc(C3CC3)c2[nH]1: O=C([O-])c1cc2cccc(C3CC3)c2[nH]1, 3.925
- [O]C(=O)c1ccnc(C(F)(F)F)n1: O=C([O-])c1ccnc(C(F)(F)F)n1, 4.222